# Computed electron affinities of radicals (isolated molecules, 298.15 K, ±0.6 kcal/mol)

radical	anion	electron affinity (kcal/mol)
CN(C)c1ccc2c(c1)[N]C=N2	CN(C)c1ccc2nc[n-]c2c1	61.6
CN(C)C1=Nc2ccc(Br)cc2[N]1	CN(C)c1nc2ccc(Br)cc2[n-]1	63.1
CN(C)C1=Nc2ccc(C(=O)O)cc2[N]1	CN(C)c1nc2ccc(C(=O)O)cc2[n-]1	66.3
CN(C)C1=Nc2ccc(C#N)cc2[N]1	CN(C)c1nc2ccc(C#N)cc2[n-]1	70.6
CN(C)c1nc2ccc(C([O])=O)cc2[nH]1	CN(C)c1nc2ccc(C(=O)[O-])cc2[nH]1	79.2